Conformers, computed (gas phase, atoms numbered as in the SMILES, hydrogens last, from a machine-learned potential, ±0.1 kcal/mol)

O=C[C@@H]1C[C@@H]1/C=C/[C@@H]1CO1:

{"conformer": "1", "shape": "O1-C2-C3-C4 16°; C4-C5-C6-C7 147°; C6-C7-C8-C9 69°", "relative_energy_kcal_per_mol": 0.00}
{"conformer": "2", "shape": "O1-C2-C3-C4 -147°; C4-C5-C6-C7 25°; C6-C7-C8-C9 69°", "relative_energy_kcal_per_mol": 0.76}
{"conformer": "3", "shape": "O1-C2-C3-C4 -151°; C4-C5-C6-C7 -113°; C6-C7-C8-C9 -153°", "relative_energy_kcal_per_mol": 1.31}
{"conformer": "4", "shape": "O1-C2-C3-C4 -152°; C4-C5-C6-C7 -112°; C6-C7-C8-C9 72°", "relative_energy_kcal_per_mol": 1.72}

O=C[C@@H]1C[C@@H]1/C=C\[C@H]1CO1:

{"conformer": "1", "shape": "O1-C2-C3-C4 18°; C4-C5-C6-C7 151°; C6-C7-C8-C9 153°", "relative_energy_kcal_per_mol": 0.00}
{"conformer": "2", "shape": "O1-C2-C3-C4 17°; C4-C5-C6-C7 150°; C6-C7-C8-C9 -83°", "relative_energy_kcal_per_mol": 0.58}
{"conformer": "3", "shape": "O1-C2-C3-C4 -152°; C4-C5-C6-C7 -131°; C6-C7-C8-C9 136°", "relative_energy_kcal_per_mol": 1.07}
{"conformer": "4", "shape": "O1-C2-C3-C4 -149°; C4-C5-C6-C7 156°; C6-C7-C8-C9 -89°", "relative_energy_kcal_per_mol": 1.70}

O=C[C@@H]1C[C@@H]1/C=C/CCO:

{"conformer": "1", "shape": "O1-C2-C3-C4 17°; C4-C5-C6-C7 -114°; C6-C7-C8-C9 -93°; C7-C8-C9-O10 -56°; C8-C9-O10-H22 82°; hydrogen bond O10-H···O1 2.08 Å", "relative_energy_kcal_per_mol": 0.00}
{"conformer": "2", "shape": "O1-C2-C3-C4 -145°; C4-C5-C6-C7 26°; C6-C7-C8-C9 115°; C7-C8-C9-O10 -60°; C8-C9-O10-H22 -175°", "relative_energy_kcal_per_mol": 0.75}
{"conformer": "3", "shape": "O1-C2-C3-C4 -147°; C4-C5-C6-C7 -115°; C6-C7-C8-C9 -123°; C7-C8-C9-O10 -63°; C8-C9-O10-H22 175°", "relative_energy_kcal_per_mol": 2.10}
{"conformer": "4", "shape": "O1-C2-C3-C4 -149°; C4-C5-C6-C7 -114°; C6-C7-C8-C9 120°; C7-C8-C9-O10 64°; C8-C9-O10-H22 -175°", "relative_energy_kcal_per_mol": 2.26}
{"conformer": "5", "shape": "O1-C2-C3-C4 -152°; C4-C5-C6-C7 -114°; C6-C7-C8-C9 120°; C7-C8-C9-O10 -66°; C8-C9-O10-H22 177°", "relative_energy_kcal_per_mol": 2.35}

O=C[C@@H]1C[C@@H]1/C=C\CCO:

{"conformer": "1", "shape": "O1-C2-C3-C4 -162°; C4-C5-C6-C7 -137°; C6-C7-C8-C9 135°; C7-C8-C9-O10 -56°; C8-C9-O10-H22 -65°; hydrogen bond O10-H···O1 2.07 Å", "relative_energy_kcal_per_mol": 0.00}
{"conformer": "2", "shape": "O1-C2-C3-C4 -159°; C4-C5-C6-C7 -141°; C6-C7-C8-C9 129°; C7-C8-C9-O10 61°; C8-C9-O10-H22 70°", "relative_energy_kcal_per_mol": 2.60}
{"conformer": "3", "shape": "O1-C2-C3-C4 -158°; C4-C5-C6-C7 -145°; C6-C7-C8-C9 125°; C7-C8-C9-O10 63°; C8-C9-O10-H22 -82°", "relative_energy_kcal_per_mol": 2.89}
{"conformer": "4", "shape": "O1-C2-C3-C4 -152°; C4-C5-C6-C7 -139°; C6-C7-C8-C9 -122°; C7-C8-C9-O10 -62°; C8-C9-O10-H22 179°", "relative_energy_kcal_per_mol": 2.93}

O=C[C@@H]1C[C@H]1/C=C\CCO:

{"conformer": "1", "shape": "O1-C2-C3-C4 26°; C4-C5-C6-C7 -157°; C6-C7-C8-C9 -97°; C7-C8-C9-O10 62°; C8-C9-O10-H22 -53°", "relative_energy_kcal_per_mol": 0.00}
{"conformer": "2", "shape": "O1-C2-C3-C4 29°; C4-C5-C6-C7 -152°; C6-C7-C8-C9 100°; C7-C8-C9-O10 -63°; C8-C9-O10-H22 54°", "relative_energy_kcal_per_mol": 0.01}
{"conformer": "3", "shape": "O1-C2-C3-C4 28°; C4-C5-C6-C7 -154°; C6-C7-C8-C9 129°; C7-C8-C9-O10 63°; C8-C9-O10-H22 -177°", "relative_energy_kcal_per_mol": 1.40}
{"conformer": "4", "shape": "O1-C2-C3-C4 29°; C4-C5-C6-C7 -152°; C6-C7-C8-C9 -118°; C7-C8-C9-O10 -62°; C8-C9-O10-H22 176°", "relative_energy_kcal_per_mol": 1.41}
{"conformer": "5", "shape": "O1-C2-C3-C4 29°; C4-C5-C6-C7 148°; C6-C7-C8-C9 -115°; C7-C8-C9-O10 68°; C8-C9-O10-H22 -177°", "relative_energy_kcal_per_mol": 2.12}

O=C[C@@H]1C[C@@H]1/C=C/Cl:

{"conformer": "1", "shape": "O1-C2-C3-C4 -149°; C4-C5-C6-C7 152°", "relative_energy_kcal_per_mol": 0.00}
{"conformer": "2", "shape": "O1-C2-C3-C4 -146°; C4-C5-C6-C7 30°", "relative_energy_kcal_per_mol": 0.19}
{"conformer": "3", "shape": "O1-C2-C3-C4 9°; C4-C5-C6-C7 7°", "relative_energy_kcal_per_mol": 0.36}
{"conformer": "4", "shape": "O1-C2-C3-C4 -152°; C4-C5-C6-C7 -116°", "relative_energy_kcal_per_mol": 1.16}